Calculated bonds broken and formed (gas phase, 298.15 K, bond dissociation enthalpies in kJ/mol, machine-learned potential, ±2 kJ/mol)

COC(=O)C=CP(C)C + hydrogen bromide, Br → COC(=O)C=CBr + CPC: ΔH 48.5 kJ/mol
  broken: C-P in COC(=O)C=CP(C)C 357.8, Br-H in hydrogen bromide, Br 364.7
  formed: C-Br in COC(=O)C=CBr 338.7, P-H in CPC 335.3